## Enthalpies of isomers of C7H7F2NS (computed, isolated molecules, 298.15 K, ±0.5 kcal/mol)

isomer: enthalpy above the lowest of these (kcal/mol)
- Nc1cc(C(F)F)ccc1S: 0.0
- FC(F)CSc1ccccn1: 6.6
- CSc1cccnc1C(F)F: 13.2
- FC(F)[C@@H]1N[C@@H]1c1cccs1: 34.2
- FC(F)[C@@H]1CN1c1cccs1: 43.1